Isomers (calculated, isolated molecules, 298.15 K)

C9H16O3S (±0.2 kcal/mol)

isomer: enthalpy above the lowest of these (kcal/mol)
COC[C@H]1CCC=C[C@@H]1S(C)(=O)=O: 0.0
COC[C@H]1CCC=C[C@H]1S(C)(=O)=O: 1.6

C10H10O2 (±0.2 kcal/mol)

COc1ccc(/C=C/C=O)cc1: 0.0
COc1ccc(/C=C\C=O)cc1: 4.2

C13H11F2NO (±0.3 kcal/mol)

C=C(CO/C=C/C(F)F)c1ccc(C#N)cc1: 0.0
C=C(CO/C=C\C(F)F)c1ccc(C#N)cc1: 1.3

C11H15N5O4 (±0.9 kcal/mol)

NC(=O)c1ncc(C(=O)[C@H]2CN[C@H](N)C[C@@H]2C(=O)O)[nH]1: 0.0
CCOC(=O)c1n[nH]cc1N[C@H](CO)Oc1ncc[nH]1: 51.6
NC(=O)[C@H](C[C@@H](O)CC(=O)Oc1cnncn1)N1CC1: 75.6
CCOc1nncnc1O[C@H](O)Cc1ncc(NC)o1: 78.1
NC(=O)c1cnnc(OC[C@H]2CCCC[C@@H]2[N+](=O)[O-])n1: 101.7
CO[C@]1(N)CC[C@@H](C(N)=O)[C@H](C#Cc2nnno2)OC1: 131.6
CON[C@H](N)c1ccc(O[C@H](C)Oc2conn2)nc1: 134.7